Computed acidities of CC(=O)OC(=O)CCC(=O)c1ccc(C#N)cc1 (isolated molecules, 298.15 K, machine-learned potential, ±3 kJ/mol)

{"ion_formed": "CC(=O)OC(=O)C[CH-]C(=O)c1ccc(C#N)cc1", "atom": "C", "deprotonation_enthalpy_kj_per_mol": 1410.6}
{"ion_formed": "CC(=O)OC(=O)[CH-]CC(=O)c1ccc(C#N)cc1", "atom": "C", "deprotonation_enthalpy_kj_per_mol": 1420.1}
{"ion_formed": "[CH2-]C(=O)OC(=O)CCC(=O)c1ccc(C#N)cc1", "atom": "C", "deprotonation_enthalpy_kj_per_mol": 1452.5}